**Computed conformers (gas phase, atoms numbered as in the SMILES, hydrogens last, from a machine-learned potential, ±0.004 eV)**

C[C@H](CNC(=O)c1nncs1)c1nnsn1

{"conformer": "1", "shape": "C1-C2-C3-N4 -59°; C2-C3-N4-C5 103°; C3-N4-C5-O6 2°; N4-C5-C7-N8 3°; C1-C2-C12-N13 -64°", "relative_energy_ev": 0.000}
{"conformer": "2", "shape": "C1-C2-C3-N4 179°; C2-C3-N4-C5 -80°; C3-N4-C5-O6 -2°; N4-C5-C7-N8 -2°; C1-C2-C12-N13 101°", "relative_energy_ev": 0.006}
{"conformer": "3", "shape": "C1-C2-C3-N4 -59°; C2-C3-N4-C5 -90°; C3-N4-C5-O6 -4°; N4-C5-C7-N8 -1°; C1-C2-C12-N13 -154°", "relative_energy_ev": 0.012}
{"conformer": "4", "shape": "C1-C2-C3-N4 -58°; C2-C3-N4-C5 101°; C3-N4-C5-O6 2°; N4-C5-C7-N8 2°; C1-C2-C12-N13 118°", "relative_energy_ev": 0.013}
{"conformer": "5", "shape": "C1-C2-C3-N4 63°; C2-C3-N4-C5 -101°; C3-N4-C5-O6 2°; N4-C5-C7-N8 -1°; C1-C2-C12-N13 -167°", "relative_energy_ev": 0.070}

C=CCc1ccc([SiH3])o1

{"conformer": "1", "shape": "C1-C2-C3-C4 119°; C2-C3-C4-C5 -15°", "relative_energy_ev": 0.000}
{"conformer": "2", "shape": "C1-C2-C3-C4 6°; C2-C3-C4-C5 -100°", "relative_energy_ev": 0.009}
{"conformer": "3", "shape": "C1-C2-C3-C4 -122°; C2-C3-C4-C5 -113°", "relative_energy_ev": 0.011}
{"conformer": "4", "shape": "C1-C2-C3-C4 122°; C2-C3-C4-C5 -110°", "relative_energy_ev": 0.014}
{"conformer": "5", "shape": "C1-C2-C3-C4 -120°; C2-C3-C4-C5 -109°", "relative_energy_ev": 0.062}